**Calculated isomers of C6H9NOSi (gas phase, 298.15 K, from a machine-learned potential, ±0.19 kcal/mol)**

| isomer | relative enthalpy (kcal/mol) |
| --- | --- |
| C#CC[C@@H]1NC(=O)[C@H]1[SiH3] | 0.0 |
| C#CC[C@@H]1NC(=O)[C@@H]1[SiH3] | 0.9 |